Computed electron affinities of radicals (isolated molecules, 298.15 K, machine-learned potential, ±0.6 kcal/mol)

{"radical": "Cc1[nH]cc(N([NH])C(C)(C)C)c1C#N", "anion": "Cc1[nH]cc(N([NH-])C(C)(C)C)c1C#N", "electron_affinity_kcal_per_mol": 11.4}
{"radical": "O=C(Oc1ccccc1)C1CCCC[N]1", "anion": "O=C(Oc1ccccc1)C1CCCC[N-]1", "electron_affinity_kcal_per_mol": 32.2}
{"radical": "C=CCCC[CH]C(=O)O", "anion": "C=CCCC[CH-]C(=O)O", "electron_affinity_kcal_per_mol": 41.2}
{"radical": "[CH2]C(=O)NCPc1ccc(F)cc1", "anion": "[CH2-]C(=O)NCPc1ccc(F)cc1", "electron_affinity_kcal_per_mol": 44.8}
{"radical": "[O]Cc1ccnc(-c2ccccc2)c1", "anion": "[O-]Cc1ccnc(-c2ccccc2)c1", "electron_affinity_kcal_per_mol": 57.5}
{"radical": "CC1=C(C#N)C(N(N)C(C)(C)C)=C[N]1", "anion": "Cc1[n-]cc(N(N)C(C)(C)C)c1C#N", "electron_affinity_kcal_per_mol": 59.9}
{"radical": "CC(=O)[N]CPc1ccc(F)cc1", "anion": "CC(=O)[N-]CPc1ccc(F)cc1", "electron_affinity_kcal_per_mol": 65.8}
{"radical": "CCC([N]C(=O)c1ccccc1)SC", "anion": "CCC([N-]C(=O)c1ccccc1)SC", "electron_affinity_kcal_per_mol": 72.4}
{"radical": "C=CCCCCC([O])=O", "anion": "C=CCCCCC(=O)[O-]", "electron_affinity_kcal_per_mol": 79.2}
{"radical": "O=C([N]S(=O)(=O)c1nnn[nH]1)C1CC1O", "anion": "O=C([N-]S(=O)(=O)c1nnn[nH]1)C1CC1O", "electron_affinity_kcal_per_mol": 113.4}
{"radical": "O=C(NS(=O)(=O)C1=NN=N[N]1)C1CC1O", "anion": "O=C(NS(=O)(=O)c1nnn[n-]1)C1CC1O", "electron_affinity_kcal_per_mol": 128.6}